**Bond dissociation enthalpies (calculated, isolated molecules, 298.15 K, ±2 kJ/mol)**

C#CCC(C)(C)O

bond: radicals formed, bond dissociation enthalpy (kJ/mol)
C-H: [C]#CCC(C)(C)O + [H], 557
C-C: [C]#C + [CH2]C(C)(C)O, 533
O-H: C#CCC(C)(C)[O] + [H], 450
C-H: C#CCC([CH2])(C)O + [H], 430
C-O: C#CC[C](C)C + [OH], 410
C-H: C#C[CH]C(C)(C)O + [H], 381
C-C: C#CC[C](C)O + [CH3], 364
C-C: C#C[CH2] + C[C](C)O, 320

C#CCC(C)(C)OC

C-H: [C]#CCC(C)(C)OC + [H], 557
C-C: [C]#C + [CH2]C(C)(C)OC, 528
C-H: C#CCC([CH2])(C)OC + [H], 428
C-H: C#CCC(C)(C)O[CH2] + [H], 400
C-H: C#C[CH]C(C)(C)OC + [H], 374
C-C: C#CC[C](C)OC + [CH3], 363
C-O: C#CC[C](C)C + C[O], 361
C-O: C#CCC(C)(C)[O] + [CH3], 346
C-C: C#C[CH2] + CO[C](C)C, 313

C#CCC(C)(C)[N+](=O)[O-]

C-H: [C]#CCC(C)(C)[N+](=O)[O-] + [H], 559
C-C: [C]#C + [CH2]C(C)(C)[N+](=O)[O-], 526
C-H: C#CCC([CH2])(C)[N+](=O)[O-] + [H], 432
C-H: C#C[CH]C(C)(C)[N+](=O)[O-] + [H], 379
C-C: C#CC[C](C)[N+](=O)[O-] + [CH3], 359
C-C: C#C[CH2] + C[C](C)[N+](=O)[O-], 302
C-N: C#CC[C](C)C + O=[N+][O-], 259

C=CC(C)(C)CBr

C-H: [CH]=CC(C)(C)CBr + [H], 464
C-H: C=[C]C(C)(C)CBr + [H], 452
C-H: [CH2]C(C)(C=C)CBr + [H], 430
C-H: C=CC(C)(C)[CH]Br + [H], 416
C-C: [CH]=C + C[C](C)CBr, 388
C-C: C=C[C](C)C + [CH2]Br, 306
C-C: C=C[C](C)CBr + [CH3], 301
C-Br: [CH2]C(C)(C)C=C + [Br], 301

C=CC(C)(C)CC#N

C-C: [CH2]C(C)(C)C=C + [C]#N, 512
C-H: [CH]=CC(C)(C)CC#N + [H], 463
C-H: C=[C]C(C)(C)CC#N + [H], 452
C-H: [CH2]C(C)(C=C)CC#N + [H], 431
C-C: [CH]=C + C[C](C)CC#N, 412
C-H: C=CC(C)(C)[CH]C#N + [H], 393
C-C: C=C[C](C)CC#N + [CH3], 314
C-C: C=C[C](C)C + [CH2]C#N, 281

C=CC(C)(C)CC(=O)O

C-H: [CH]=CC(C)(C)CC(=O)O + [H], 462
O-H: C=CC(C)(C)CC([O])=O + [H], 456
C-O: C=CC(C)(C)C[C]=O + [OH], 455
C-H: C=[C]C(C)(C)CC(=O)O + [H], 452
C-H: [CH2]C(C)(C=C)CC(=O)O + [H], 429
C-C: [CH]=C + C[C](C)CC(=O)O, 403
C-H: C=CC(C)(C)[CH]C(=O)O + [H], 396
C-C: [CH2]C(C)(C)C=C + O=[C]O, 387
C-C: C=C[C](C)CC(=O)O + [CH3], 305
C-C: C=C[C](C)C + [CH2]C(=O)O, 285

C=CC(C)(C)CC(C)=O

C-H: [CH]=CC(C)(C)CC(C)=O + [H], 465
C-H: C=[C]C(C)(C)CC(C)=O + [H], 450
C-H: [CH2]C(C)(C=C)CC(C)=O + [H], 428
C-H: [CH2]C(=O)CC(C)(C)C=C + [H], 404
C-C: [CH]=C + C[C](C)CC(C)=O, 401
C-H: C=CC(C)(C)[CH]C(C)=O + [H], 387
C-C: C=CC(C)(C)C[C]=O + [CH3], 351
C-C: [CH2]C(C)(C)C=C + C[C]=O, 348
C-C: C=C[C](C)CC(C)=O + [CH3], 300
C-C: C=C[C](C)C + [CH2]C(C)=O, 276

C=CC(C)(C)CC(N)=O

N-H: C=CC(C)(C)CC([NH])=O + [H], 467
C-H: [CH]=CC(C)(C)CC(N)=O + [H], 465
C-H: C=[C]C(C)(C)CC(N)=O + [H], 450
C-H: [CH2]C(C)(C=C)CC(N)=O + [H], 431
C-N: C=CC(C)(C)C[C]=O + [NH2], 413
C-C: [CH]=C + C[C](C)CC(N)=O, 407
C-H: C=CC(C)(C)[CH]C(N)=O + [H], 401
C-C: [CH2]C(C)(C)C=C + N[C]=O, 367
C-C: C=C[C](C)CC(N)=O + [CH3], 301
C-C: C=C[C](C)C + [CH2]C(N)=O, 290